Computed tautomeric equilibria (isolated molecules, 298.15 K, machine-learned potential, ±0.013 eV)

| tautomer A | tautomer B | ΔH (A to B) (eV) | ΔG (A to B) (eV) | B at equilibrium (%) |
| --- | --- | --- | --- | --- |
| C=C(O)OCCN | CC(=O)OCCN | -1.111 | -1.180 | >99 |
| C=C(O)OCF | CC(=O)OCF | -1.097 | -1.127 | >99 |